Electron affinities of radicals, calculated (isolated molecules, 298.15 K, from a machine-learned potential, ±2 kJ/mol):

radical	anion	electron affinity (kJ/mol)
CSC1=Cc2cccc(-c3ccccc3)c2[N]1	CSc1cc2cccc(-c3ccccc3)c2[n-]1	268
CSC1=Cc2cccc(Br)c2[N]1	CSc1cc2cccc(Br)c2[n-]1	276
[CH2]C(=O)c1cccc2cc(SC)[nH]c12	[CH2-]C(=O)c1cccc2cc(SC)[nH]c12	230
CSC1=Cc2cccc(C(C)=O)c2[N]1	CSc1cc2cccc(C(C)=O)c2[n-]1	287
CSC1=Cc2cccc(C3CC3)c2[N]1	CSc1cc2cccc(C3CC3)c2[n-]1	254
CSC1=Cc2cccc(C=O)c2[N]1	CSc1cc2cccc(C=O)c2[n-]1	287
CSC1=Cc2cccc(CN)c2[N]1	CSc1cc2cccc(CN)c2[n-]1	267